Conformers of C#CCc1cccc(C=[N+]=[N-])c1, computed (gas phase, atoms numbered as in the SMILES, hydrogens last, ±0.4 kJ/mol):

| conformer | shape | ΔE (kJ/mol) |
| --- | --- | --- |
| 1 | C2-C3-C4-C5 90°; C7-C8-C9-N10 179° | 0.00 |
| 2 | C2-C3-C4-C5 92°; C7-C8-C9-N10 0° | 0.05 |